Calculated positions (Å), a relaxed molecule. Atoms in the order of the SMILES, hydrogens last

N1: at (-5.246, 0.659, -2.255)
C2: at (-4.378, 0.487, -1.508)
C3: at (-3.272, 0.213, -0.564)
O4: at (-3.103, 0.929, 0.389)
C5: at (-2.464, -1.016, -0.876)
C6: at (-1.165, -1.042, -0.099)
C7: at (-0.231, 0.056, -0.577)
O8: at (-0.560, 0.776, -1.497)
C9: at (1.087, 0.216, 0.098)
C10: at (1.943, 1.224, -0.352)
C11: at (3.178, 1.410, 0.249)
C12: at (3.568, 0.591, 1.306)
C13: at (2.721, -0.413, 1.760)
C14: at (1.483, -0.601, 1.156)
H15: at (-2.289, -1.047, -1.951)
H16: at (-3.090, -1.878, -0.628)
H17: at (-1.352, -0.907, 0.967)
H18: at (-0.669, -2.006, -0.220)
H19: at (1.617, 1.849, -1.172)
H20: at (3.838, 2.191, -0.102)
H21: at (4.530, 0.738, 1.777)
H22: at (3.023, -1.048, 2.581)
H23: at (0.832, -1.384, 1.519)

Bonds of each atom but hydrogen, with their lengths:
N1: C2 1.158
C2: N1 1.158, C3 1.480
C3: C2 1.480, O4 1.204, C5 1.504
O4: C3 1.204
C5: C3 1.504, C6 1.514, H15 1.090, H16 1.094
C6: C5 1.514, C7 1.519, H17 1.091, H18 1.091
C7: C6 1.519, O8 1.214, C9 1.489
O8: C7 1.214
C9: C7 1.489, C10 1.397, C14 1.394
C10: C9 1.397, C11 1.386, H19 1.081
C11: C10 1.386, C12 1.393, H20 1.081
C12: C11 1.393, C13 1.390, H21 1.081
C13: C12 1.390, C14 1.390, H22 1.081
C14: C9 1.394, C13 1.390, H23 1.081

Double bonds: C3=O4, C7=O8
Triple bond: N1#C2
Aromatic bonds: C9:C10, C9:C14, C10:C11, C11:C12, C12:C13, C13:C14

SMILES: N#CC(=O)CCC(=O)c1ccccc1